# Isomers, computed (gas phase, 298.15 K, from a machine-learned potential, ±0.2 kcal/mol)

## C7H9NO2

isomer,enthalpy above the lowest of these (kcal/mol)
C#CC[C@H]1NC(=O)[C@@H]1CO,0.0
C#CC[C@H]1NC(=O)[C@H]1CO,0.8

## C13H23NO

isomer,enthalpy above the lowest of these (kcal/mol)
C1CC[C@]23NCCC[C@H]2CCC[C@H]3OC1,0.0
C1CC[C@]23NCCC[C@@H]2CCC[C@@H]3OC1,0.9
C1CC[C@]23NCCC[C@H]2CCC[C@@H]3OC1,3.6
C1CC[C@]23NCCC[C@@H]2CCC[C@H]3OC1,6.4